Heats of reaction (computed, gas phase, 298.15 K, ±2 kJ/mol)

| reaction | ΔH (kJ/mol) |
| --- | --- |
| CSCC(=O)CF + NO = CSCC(CF)=NO + O | -47.6 |
| CSCC(=O)CF + C = CCF + CSCC=O | 23.3 |
| CSCC(=O)CF + [H][H] = CSCC(O)CF | -74.2 |
| CSCC(=O)CF + ClCl = CSCC(=O)C(F)Cl + Cl | -114.6 |
| CSCC(=O)CN + [H][H] = CSCC(O)CN | -64.6 |
| CSCC(=O)CN + ClCl = CSC(Cl)C(=O)CN + Cl | -109.4 |
| CSCC(=O)CN + ClCl = CSCC(=O)C(N)Cl + Cl | -140.5 |
| CSCC(=O)CN + O = CSCC(O)(O)CN | -41.5 |
| CSCC(=O)CS + C = CC(=O)CS + CSC | 15.8 |
| CSCC(=O)CS + C#N = CSCC(O)(C#N)CS | -50.7 |
| CSCC(=O)CS + NO = CSCC(CS)=NO + O | -48.6 |
| CSCC(=O)CS + O = CSCC(O)(O)CS | -40.1 |
| CSCC(C)=O + OO = CC(=O)CS(C)=O + O | -217.2 |
| CSCC(C)=O + [H][H] = CSCC(C)O | -64.2 |
| CSCC(C)=O + C = CC=O + CCSC | 41.5 |
| CSCC(C)=O + ClCl = CC(=O)CSCCl + Cl | -113.4 |
| N#CCC(=O)CBr + C = CCBr + N#CCC=O | 28.3 |
| N#CCC(=O)CBr + CO = COC(O)(CBr)CC#N | -55.8 |
| N#CCC(=O)CBr + O = N#CCC(O)(O)CBr | -40.5 |
| N#CCC(=O)CBr + NO = N#CCC(CBr)=NO + O | -52.3 |
| N#CCC(=O)CCO + C = CCC(=O)CC#N + CO | 27.9 |
| N#CCC(=O)CCO + ClCl = N#CCC(=O)C(Cl)CO + Cl | -111.3 |
| N#CCC(=O)CCO + C#N = N#CCC(O)(C#N)CCO | -51.4 |
| N#CCC(=O)CCO + C = CC(=O)CC#N + CCO | 16.9 |